Computed conformers (isolated molecules, atoms numbered as in the SMILES, hydrogens last, ±0.4 kJ/mol)

C#C/C=C(\O)CC=C

conformer: shape | ΔE (kJ/mol)
1: C3-C4-O5-H11 -1°; C3-C4-C6-C7 -12°; C4-C6-C7-C8 116° | 0.0
2: C3-C4-O5-H11 -1°; C3-C4-C6-C7 116°; C4-C6-C7-C8 -123° | 1.2
3: C3-C4-O5-H11 0°; C3-C4-C6-C7 112°; C4-C6-C7-C8 119° | 2.4
4: C3-C4-O5-H11 0°; C3-C4-C6-C7 106°; C4-C6-C7-C8 -6° | 3.7
5: C3-C4-O5-H11 167°; C3-C4-C6-C7 -130°; C4-C6-C7-C8 -110° | 14.6

C#C/C=C(/O)CCCl

1: C3-C4-O5-H11 -163°; C3-C4-C6-C7 109°; C4-C6-C7-Cl8 69° | 0.0
2: C3-C4-O5-H11 0°; C3-C4-C6-C7 106°; C4-C6-C7-Cl8 179° | 0.6
3: C3-C4-O5-H11 -3°; C3-C4-C6-C7 122°; C4-C6-C7-Cl8 -63° | 0.7
4: C3-C4-O5-H11 -2°; C3-C4-C6-C7 74°; C4-C6-C7-Cl8 62° | 4.4
5: C3-C4-O5-H11 172°; C3-C4-C6-C7 93°; C4-C6-C7-Cl8 176° | 7.0

C#C/C=C(\O)CCF

1: C3-C4-O5-H11 -2°; C3-C4-C6-C7 118°; C4-C6-C7-F8 -67° | 0.0
2: C3-C4-O5-H11 0°; C3-C4-C6-C7 0°; C4-C6-C7-F8 -180° | 4.8

C#C/C=C(/O)CCN

1: C3-C4-O5-H11 -169°; C3-C4-C6-C7 132°; C4-C6-C7-N8 67°; C6-C7-N8-H16 -167°; hydrogen bond O5-H···N8 1.84 Å | 0.0
2: C3-C4-O5-H11 -1°; C3-C4-C6-C7 102°; C4-C6-C7-N8 -64°; C6-C7-N8-H16 -57° | 17.5
3: C3-C4-O5-H11 -1°; C3-C4-C6-C7 100°; C4-C6-C7-N8 179°; C6-C7-N8-H16 -60° | 21.1
4: C3-C4-O5-H11 0°; C3-C4-C6-C7 110°; C4-C6-C7-N8 -69°; C6-C7-N8-H16 56° | 21.5